## Calculated bonds broken and formed (isolated molecules, 298.15 K, bond dissociation enthalpies in kJ/mol, ±3 kJ/mol)

NCc1ccccc1OCn1ccnc1[N+](=O)[O-] + ClCl (chlorine) → Cl (hydrogen chloride) + NCc1ccccc1OC(Cl)n1ccnc1[N+](=O)[O-]; broken H-C in NCc1ccccc1OCn1ccnc1[N+](=O)[O-] 394.7, Cl-Cl in ClCl (chlorine) 242.0; formed H-Cl in Cl (hydrogen chloride) 431.1, C-Cl in NCc1ccccc1OC(Cl)n1ccnc1[N+](=O)[O-] 321.1; ΔH 636.7 - 752.2 = -115.5 kJ/mol

COC(=O)C=CC(C)C + C (methane) → CC (ethane) + CC(C)C=CC(=O)O; broken C-O in COC(=O)C=CC(C)C 365.9, C-H in C (methane) 438.0; formed C-C in CC (ethane) 376.5, O-H in CC(C)C=CC(=O)O 457.6; ΔH 803.9 - 834.1 = -30.2 kJ/mol